Bond lengths and angles, computed (gas phase, atoms numbered as in the SMILES, hydrogens last)

Sc1cnc[nH]1

bond,length (Å)
S1-C2,1.743
C2:C3,1.371
C3:N4,1.372
N4:C5,1.314
C5:N6,1.355
N6:C2,1.380
S1-H7,1.340
C3-H8,1.075
C5-H9,1.076
N6-H10,1.004

angle,value (degrees)
S1-C2-C3,132.0
S1-C2-N6,123.0
C3-C2-N6,104.9
C2-C3-N4,110.7
C3-N4-C5,105.2
N4-C5-N6,111.9
C5-N6-C2,107.2

c1coc(-c2cnc[nH]2)c1

bond,length (Å)
C1:C2,1.353
C2:O3,1.364
O3:C4,1.365
C4-C5,1.440
C5:C6,1.373
C6:N7,1.373
N7:C8,1.312
C8:N9,1.359
C4:C10,1.360
C10:C1,1.431
N9:C5,1.374
C1-H11,1.075
C2-H12,1.074
C6-H13,1.076
C8-H14,1.076
N9-H15,1.004
C10-H16,1.075

angle,value (degrees)
C2-C1-C10,106.4
C1-C2-O3,110.4
C2-O3-C4,106.8
O3-C4-C5,115.9
O3-C4-C10,110.2
C5-C4-C10,133.9
C4-C5-C6,133.1
C4-C5-N9,121.9
C6-C5-N9,105.0
C5-C6-N7,110.6
C6-N7-C8,105.2
N7-C8-N9,111.9
C8-N9-C5,107.3
C4-C10-C1,106.2

c1ncc(C2CCC2)[nH]1

bond,length (Å)
C1:N2,1.309
N2:C3,1.378
C3:C4,1.369
C4-C5,1.479
C5-C6,1.551
C6-C7,1.543
C7-C8,1.543
C4:N9,1.379
N9:C1,1.361
C8-C5,1.551
C1-H10,1.076
C3-H11,1.076
C5-H12,1.090
C6-H13,1.087
C6-H14,1.091
C7-H15,1.089
C7-H16,1.087
C8-H17,1.087
C8-H18,1.091
N9-H19,1.003

angle,value (degrees)
N2-C1-N9,111.9
C1-N2-C3,104.9
N2-C3-C4,111.3
C3-C4-C5,132.4
C3-C4-N9,104.4
C5-C4-N9,123.2
C4-C5-C6,120.4
C4-C5-C8,120.3
C6-C5-C8,87.5
C5-C6-C7,88.1
C6-C7-C8,88.1
C7-C8-C5,88.1
C4-N9-C1,107.6